**Isomers, calculated (gas phase, 298.15 K)**

C7H10O4 (±0.9 kJ/mol)

isomer: ΔH relative to the lowest isomer listed (kJ/mol)
CC(=O)[C@@H]1C[C@H]1[C@@H](O)C(=O)O: 0.0
CC(=O)[C@@H]1C[C@H]1[C@H](O)C(=O)O: 0.4
CC(=O)[C@@H]1C[C@@H]1[C@@H](O)C(=O)O: 2.2
CC(=O)[C@@H]1C[C@@H]1[C@H](O)C(=O)O: 2.3

C5H7N3O3S (±2 kJ/mol)

NC(=O)NS(=O)(=O)c1ccc[nH]1: 0.0
COc1ncnnc1S(C)(=O)=O: 229.3

C11H15NO3S2 (±3 kJ/mol)

NS(=O)(=O)c1ccccc1OC[C@@H]1CCSC1: 0.0
C#C[C@@H]1CN[C@@H]2O[C@H](S(C)(=O)=O)[C@H]3SCC[C@@]123: 176.3

C8H10N2O2 (±2 kJ/mol)

C=C(C)c1cc(CC(=O)O)[nH]n1: 0.0
CC(=O)Cc1cc(C(C)=O)n[nH]1: 10.9
C=CCc1cc(CC(=O)O)n[nH]1: 23.6
O=C(O)c1cc(C2CCC2)n[nH]1: 38.3
C=C(C)c1cc(C(=O)OC)n[nH]1: 52.3
COC(=O)c1cc(C2CC2)n[nH]1: 85.9
CN(C)c1ccc([N+](=O)[O-])cc1: 269.4
CN(C)c1cccc([N+](=O)[O-])c1: 275.0

C9H11BO3 (±1 kJ/mol)

COc1ccc(/C=C/B(O)O)cc1: 0.0
COc1ccc(/C=C\B(O)O)cc1: 9.7

C15H23FO4S3 (±1.4 kJ/mol)

OC[C@@H]1CS[C@@H]2C[C@]12[C@@](F)(CO)O[C@@]12OCSC[C@H]1CCCS2: 0.0
OC[C@@H]1CS[C@@H]2C[C@]12[C@@](F)(CO)O[C@]12OCSC[C@H]1CCCS2: 1.0